## Calculated vibrations (isolated molecules, harmonic)

### C[Si](C)(C)[C@@H](O)/C=C\[N+](=O)[O-], C6H13NO3Si

Harmonic vibrations (cm^-1): 32, 36, 85, 123, 145, 149, 159, 168, 185, 193, 204, 216, 251, 290, 306, 369, 410, 438, 588, 639, 656, 684, 704, 706, 726, 770, 779, 801, 828, 868, 871, 879, 928, 996, 1036, 1068, 1146, 1231, 1274, 1287, 1290, 1297, 1346, 1386, 1402, 1455, 1460, 1462, 1469, 1469, 1479, 1575, 1679, 3030, 3031, 3032, 3082, 3107, 3109, 3113, 3123, 3125, 3129, 3159, 3256, 3829
Zero-point energy: 497 kJ/mol
Entropy at 298.15 K (vibrations below 60 cm^-1 counted as 60): 497.6 J/(mol K)
Rotational constants (GHz): 1.504, 0.594, 0.537

### C[Si](C)(C)[C@@H](O)/C=C\c1ccc(N)cc1, C12H19NOSi

Harmonic vibrations (cm^-1): 20, 27, 41, 70, 102, 127, 138, 141, 154, 163, 180, 196, 212, 216, 254, 274, 306, 316, 329, 372, 388, 415, 463, 504, 526, 603, 626, 643, 654, 680, 694, 704, 712, 729, 749, 770, 775, 812, 831, 840, 862, 865, 867, 887, 957, 974, 997, 1022, 1034, 1061, 1091, 1143, 1161, 1198, 1213, 1252, 1284, 1286, 1291, 1293, 1306, 1324, 1353, 1355, 1431, 1455, 1457, 1462, 1464, 1468, 1468, 1478, 1556, 1623, 1656, 1672, 1680, 3026, 3028, 3029, 3037, 3107, 3109, 3110, 3113, 3116, 3122, 3133, 3154, 3166, 3169, 3183, 3188, 3566, 3669, 3812
Zero-point energy: 745 kJ/mol
Entropy at 298.15 K (vibrations below 60 cm^-1 counted as 60): 571.4 J/(mol K)
Rotational constants (GHz): 0.955, 0.274, 0.264

### C[Si](C)(C)/C=C/[C@@H](O)CC#N, C8H15NOSi

Harmonic vibrations (cm^-1): 17, 36, 76, 90, 101, 150, 162, 167, 174, 182, 190, 204, 257, 264, 299, 310, 371, 388, 421, 492, 544, 624, 677, 702, 705, 738, 756, 784, 824, 864, 866, 888, 894, 953, 1018, 1042, 1072, 1119, 1188, 1256, 1274, 1288, 1290, 1297, 1317, 1331, 1377, 1412, 1458, 1460, 1461, 1470, 1471, 1478, 1478, 1666, 2302, 3026, 3028, 3029, 3029, 3071, 3093, 3110, 3111, 3113, 3113, 3114, 3118, 3123, 3124, 3840
Zero-point energy: 561 kJ/mol
Entropy at 298.15 K (vibrations below 60 cm^-1 counted as 60): 516.5 J/(mol K)
Rotational constants (GHz): 1.302, 0.491, 0.409

### Cc1ccc([C@@H](O)/C=C/C(=O)O)cc1, C11H12O3

Harmonic vibrations (cm^-1): 23, 31, 35, 49, 115, 141, 150, 201, 235, 262, 286, 301, 354, 395, 414, 474, 538, 560, 596, 619, 646, 697, 723, 744, 790, 836, 843, 856, 902, 944, 964, 984, 990, 1009, 1017, 1040, 1065, 1122, 1132, 1165, 1200, 1219, 1226, 1243, 1271, 1305, 1316, 1335, 1368, 1394, 1413, 1418, 1446, 1497, 1502, 1552, 1626, 1664, 1713, 1798, 2990, 3040, 3108, 3130, 3167, 3172, 3177, 3184, 3191, 3230, 3776, 3842
Zero-point energy: 549 kJ/mol
Entropy at 298.15 K (vibrations below 60 cm^-1 counted as 60): 494.1 J/(mol K)
Rotational constants (GHz): 1.458, 0.293, 0.275

### Cc1ccc([C@@H](O)/C=C\C(=O)O)cc1, C11H12O3

Harmonic vibrations (cm^-1): 12, 26, 35, 63, 86, 151, 183, 214, 251, 320, 332, 358, 400, 411, 453, 524, 534, 576, 588, 627, 649, 697, 725, 735, 796, 821, 834, 857, 868, 913, 964, 991, 1004, 1008, 1034, 1042, 1065, 1100, 1132, 1181, 1199, 1230, 1231, 1244, 1248, 1326, 1330, 1346, 1350, 1418, 1437, 1441, 1456, 1496, 1503, 1559, 1626, 1668, 1680, 1772, 3020, 3038, 3104, 3126, 3160, 3168, 3171, 3180, 3209, 3214, 3756, 3772
Zero-point energy: 551 kJ/mol
Entropy at 298.15 K (vibrations below 60 cm^-1 counted as 60): 485.7 J/(mol K)
Rotational constants (GHz): 2.268, 0.283, 0.267

### Cc1ccc([C@@H](O)/C=C\C(F)F)cc1, C11H12F2O

Harmonic vibrations (cm^-1): 26, 31, 35, 44, 81, 144, 181, 195, 247, 274, 286, 348, 369, 389, 414, 447, 495, 546, 561, 626, 648, 728, 736, 764, 801, 834, 860, 863, 939, 968, 996, 1004, 1011, 1035, 1040, 1065, 1073, 1123, 1132, 1148, 1203, 1223, 1238, 1245, 1271, 1310, 1338, 1359, 1371, 1390, 1414, 1418, 1446, 1463, 1497, 1502, 1553, 1625, 1663, 1725, 2998, 3040, 3107, 3130, 3160, 3166, 3173, 3183, 3184, 3191, 3194, 3838
Zero-point energy: 545 kJ/mol
Entropy at 298.15 K (vibrations below 60 cm^-1 counted as 60): 493.6 J/(mol K)
Rotational constants (GHz): 1.614, 0.321, 0.291